## Calculated effects of one substituent (isolated molecules, 298.15 K, machine-learned potential, ±0.02 eV)

### Bond dissociation enthalpy

substituent: molecule, product, bond dissociation enthalpy (eV)
- methylthio: CSCOC(=O)CC(=O)OO, CSC[O] + O=[C]CC(=O)OO, 4.262
- mercapto: O=C(CC(=O)OCS)OO, O=[C]CC(=O)OO + [O]CS, 4.326
- cyano: N#CCOC(=O)CC(=O)OO, N#CC[O] + O=[C]CC(=O)OO, 4.335
- H: COC(=O)CC(=O)OO, C[O] + O=[C]CC(=O)OO, 4.376
- methyl: CCOC(=O)CC(=O)OO, CC[O] + O=[C]CC(=O)OO, 4.388
- isopropyl: CC(C)COC(=O)CC(=O)OO, CC(C)C[O] + O=[C]CC(=O)OO, 4.391
- carboxy: O=C(O)COC(=O)CC(=O)OO, [O]CC(=O)O + O=[C]CC(=O)OO, 4.404
- methoxycarbonyl: COC(=O)COC(=O)CC(=O)OO, COC(=O)C[O] + O=[C]CC(=O)OO, 4.495

### Hydrolysis of the C(=O)-O bond with O

substituent: molecule, product, reaction enthalpy (eV)
- fluoro: NCC(O)C(=O)OCF, NCC(O)C(=O)O + OCF, -0.116
- bromo: NCC(O)C(=O)OCBr, NCC(O)C(=O)O + OCBr, -0.093
- nitro: NCC(O)C(=O)OC[N+](=O)[O-], NCC(O)C(=O)O + O=[N+]([O-])CO, -0.058
- chloro: NCC(O)C(=O)OCCl, NCC(O)C(=O)O + OCCl, -0.035
- methylthio: CSCOC(=O)C(O)CN, CSCO + NCC(O)C(=O)O, -0.033
- methoxy: COCOC(=O)C(O)CN, COCO + NCC(O)C(=O)O, -0.024
- formyl: NCC(O)C(=O)OCC=O, NCC(O)C(=O)O + O=CCO, 0.001
- trifluoromethyl: NCC(O)C(=O)OCC(F)(F)F, NCC(O)C(=O)O + OCC(F)(F)F, 0.002
- acetamido: CC(=O)NCOC(=O)C(O)CN, CC(=O)NCO + NCC(O)C(=O)O, 0.004
- methylsulfonyl: CS(=O)(=O)COC(=O)C(O)CN, CS(=O)(=O)CO + NCC(O)C(=O)O, 0.015
- acetyl: CC(=O)COC(=O)C(O)CN, CC(=O)CO + NCC(O)C(=O)O, 0.028
- cyano: N#CCOC(=O)C(O)CN, N#CCO + NCC(O)C(=O)O, 0.036
- carboxy: NCC(O)C(=O)OCC(=O)O, NCC(O)C(=O)O + O=C(O)CO, 0.037
- aminomethyl: NCCOC(=O)C(O)CN, NCC(O)C(=O)O + NCCO, 0.047
- ethynyl: C#CCOC(=O)C(O)CN, C#CCO + NCC(O)C(=O)O, 0.082
- mercapto: NCC(O)C(=O)OCS, NCC(O)C(=O)O + OCS, 0.082
- hydroxy: NCC(O)C(=O)OCO, NCC(O)C(=O)O + OCO, 0.096
- cyclopropyl: NCC(O)C(=O)OCC1CC1, NCC(O)C(=O)O + OCC1CC1, 0.118
- vinyl: C=CCOC(=O)C(O)CN, C=CCO + NCC(O)C(=O)O, 0.119
- phenyl: NCC(O)C(=O)OCc1ccccc1, NCC(O)C(=O)O + OCc1ccccc1, 0.140
- dimethylamino: CN(C)COC(=O)C(O)CN, CN(C)CO + NCC(O)C(=O)O, 0.152
- benzyl: NCC(O)C(=O)OCCc1ccccc1, NCC(O)C(=O)O + OCCc1ccccc1, 0.153
- ethyl: CCCOC(=O)C(O)CN, CCCO + NCC(O)C(=O)O, 0.156
- amino: NCOC(=O)C(O)CN, NCC(O)C(=O)O + NCO, 0.161
- H: COC(=O)C(O)CN, CO + NCC(O)C(=O)O, 0.163
- methyl: CCOC(=O)C(O)CN, CCO + NCC(O)C(=O)O, 0.164
- isopropyl: CC(C)COC(=O)C(O)CN, CC(C)CO + NCC(O)C(=O)O, 0.166
- tert-butyl: CC(C)(C)COC(=O)C(O)CN, CC(C)(C)CO + NCC(O)C(=O)O, 0.178
- carbamoyl: NCC(O)C(=O)OCC(N)=O, NC(=O)CO + NCC(O)C(=O)O, 0.196
- hydroxymethyl: NCC(O)C(=O)OCCO, NCC(O)C(=O)O + OCCO, 0.265

### Proton affinity

substituent: molecule, product, proton affinity (eV)
- nitro: O=[N+]([O-])c1cnc(Cl)cn1, O=[N+]([O-])c1c[nH+]c(Cl)cn1, 8.299
- cyano: N#Cc1cnc(Cl)cn1, N#Cc1c[nH+]c(Cl)cn1, 8.324
- trifluoromethyl: FC(F)(F)c1cnc(Cl)cn1, FC(F)(F)c1c[nH+]c(Cl)cn1, 8.487
- fluoro: Fc1cnc(Cl)cn1, Fc1c[nH+]c(Cl)cn1, 8.561
- methylsulfonyl: CS(=O)(=O)c1cnc(Cl)cn1, CS(=O)(=O)c1c[nH+]c(Cl)cn1, 8.582
- carboxy: O=C(O)c1cnc(Cl)cn1, O=C(O)c1c[nH+]c(Cl)cn1, 8.633
- formyl: O=Cc1cnc(Cl)cn1, O=Cc1c[nH+]c(Cl)cn1, 8.640
- bromo: Clc1cnc(Br)cn1, Clc1cnc(Br)c[nH+]1, 8.667
- acetyl: CC(=O)c1cnc(Cl)cn1, CC(=O)c1c[nH+]c(Cl)cn1, 8.790
- carbamoyl: NC(=O)c1cnc(Cl)cn1, NC(=O)c1c[nH+]c(Cl)cn1, 8.807
- ethynyl: C#Cc1cnc(Cl)cn1, C#Cc1c[nH+]c(Cl)cn1, 8.814
- H: Clc1cnccn1, Clc1cncc[nH+]1, 8.823
- methoxycarbonyl: COC(=O)c1cnc(Cl)cn1, COC(=O)c1c[nH+]c(Cl)cn1, 8.826
- mercapto: Sc1cnc(Cl)cn1, Sc1c[nH+]c(Cl)cn1, 8.875
- hydroxy: Oc1cnc(Cl)cn1, Oc1c[nH+]c(Cl)cn1, 8.888
- acetoxy: CC(=O)Oc1cnc(Cl)cn1, CC(=O)Oc1c[nH+]c(Cl)cn1, 8.947
- vinyl: C=Cc1cnc(Cl)cn1, C=Cc1c[nH+]c(Cl)cn1, 9.002
- ethyl: CCc1cnc(Cl)cn1, CCc1c[nH+]c(Cl)cn1, 9.037
- methylthio: CSc1cnc(Cl)cn1, CSc1c[nH+]c(Cl)cn1, 9.043
- methoxy: COc1cnc(Cl)cn1, COc1c[nH+]c(Cl)cn1, 9.044
- hydroxymethyl: OCc1cnc(Cl)cn1, OCc1c[nH+]c(Cl)cn1, 9.060
- isopropyl: CC(C)c1cnc(Cl)cn1, CC(C)c1c[nH+]c(Cl)cn1, 9.069
- phenyl: Clc1cnc(-c2ccccc2)cn1, Clc1cnc(-c2ccccc2)c[nH+]1, 9.102
- cyclopropyl: Clc1cnc(C2CC2)cn1, Clc1cnc(C2CC2)c[nH+]1, 9.115
- tert-butyl: CC(C)(C)c1cnc(Cl)cn1, CC(C)(C)c1c[nH+]c(Cl)cn1, 9.124
- benzyl: Clc1cnc(Cc2ccccc2)cn1, Clc1cnc(Cc2ccccc2)c[nH+]1, 9.163
- amino: Nc1cnc(Cl)cn1, Nc1c[nH+]c(Cl)cn1, 9.167
- aminomethyl: NCc1cnc(Cl)cn1, NCc1c[nH+]c(Cl)cn1, 9.201
- dimethylamino: CN(C)c1cnc(Cl)cn1, CN(C)c1c[nH+]c(Cl)cn1, 9.401